# Computed enthalpies of homolysis of N#CC1C2CCCNC12 (gas phase, 298.15 K, machine-learned potential, ±0.02 eV)

{"bond": "C-C", "radicals_formed": "[C]#N + [CH]1C2CCCNC12", "enthalpy_of_homolysis_ev": 5.680}
{"bond": "C-H", "radicals_formed": "N#C[C]1C2CCCNC12 + [H] (hydrogen atom)", "enthalpy_of_homolysis_ev": 4.450}
{"bond": "C-H", "radicals_formed": "N#CC1[C]2CCCNC21 + [H] (hydrogen atom)", "enthalpy_of_homolysis_ev": 4.567}
{"bond": "C-H", "radicals_formed": "N#CC1C2[CH]CCNC12 + [H] (hydrogen atom)", "enthalpy_of_homolysis_ev": 4.115}
{"bond": "C-H", "radicals_formed": "N#CC1C2C[CH]CNC12 + [H] (hydrogen atom)", "enthalpy_of_homolysis_ev": 4.315}
{"bond": "C-H", "radicals_formed": "N#CC1C2CC[CH]NC12 + [H] (hydrogen atom)", "enthalpy_of_homolysis_ev": 4.031}
{"bond": "N-H", "radicals_formed": "N#CC1C2CCC[N]C12 + [H] (hydrogen atom)", "enthalpy_of_homolysis_ev": 4.013}
{"bond": "C-H", "radicals_formed": "N#CC1[C]2NCCCC21 + [H] (hydrogen atom)", "enthalpy_of_homolysis_ev": 4.250}